Enthalpies of homolysis, calculated (gas phase, 298.15 K, some bonds left out, machine-learned potential, ±0.02 eV):

O=C(CCCCCl)OO:

bond	radicals formed	enthalpy of homolysis (eV)
C-C	[CH2]C(=O)OO + [CH2]CCCl	3.759
C-C	[CH2]CC(=O)OO + [CH2]CCl	3.898
C-C	[CH2]CCC(=O)OO + [CH2]Cl	3.867
C-Cl	[CH2]CCCC(=O)OO + [Cl]	3.684
C-O	O=[C]CCCCCl + [O]O	3.586
O-O	[O]C(=O)CCCCCl + [OH]	2.004
C-H	O=C([CH]CCCCl)OO + [H]	4.118
C-H	O=C(C[CH]CCCl)OO + [H]	4.320
C-H	O=C(CC[CH]CCl)OO + [H]	4.289
C-H	O=C(CCC[CH]Cl)OO + [H]	4.220
O-H	[O]OC(=O)CCCCCl + [H]	4.189

O=C(O)CCCCC(=O)OO:

bond	radicals formed	enthalpy of homolysis (eV)
C-O	O=[C]CCCCC(=O)OO + [OH]	4.757
C-C	O=[C]O + [CH2]CCCC(=O)OO	4.029
C-C	[CH2]C(=O)O + [CH2]CCC(=O)OO	3.748
C-C	[CH2]CC(=O)O + [CH2]CC(=O)OO	3.901
C-C	[CH2]CCC(=O)O + [CH2]C(=O)OO	3.744
C-O	O=[C]CCCCC(=O)O + [O]O	3.585
O-O	[O]C(=O)CCCCC(=O)O + [OH]	1.976
O-H	[O]C(=O)CCCCC(=O)OO + [H]	4.750
C-H	O=C(O)[CH]CCCC(=O)OO + [H]	4.104
C-H	O=C(O)C[CH]CCC(=O)OO + [H]	4.328
C-H	O=C(O)CC[CH]CC(=O)OO + [H]	4.296
C-H	O=C(O)CCC[CH]C(=O)OO + [H]	4.061
O-H	[O]OC(=O)CCCCC(=O)O + [H]	4.225

O=C(O)CCCCCO:

bond	radicals formed	enthalpy of homolysis (eV)
C-O	O=[C]CCCCCO + [OH]	4.749
C-C	O=[C]O + [CH2]CCCCO	4.053
C-C	[CH2]C(=O)O + [CH2]CCCO	3.747
C-C	[CH2]CC(=O)O + [CH2]CCO	3.882
C-C	[CH2]CCC(=O)O + [CH2]CO	3.882
C-C	[CH2]CCCC(=O)O + [CH2]O	3.747
C-O	[CH2]CCCCC(=O)O + [OH]	4.087
O-H	[O]C(=O)CCCCCO + [H]	4.747
C-H	O=C(O)[CH]CCCCO + [H]	3.999
C-H	O=C(O)C[CH]CCCO + [H]	4.205
C-H	O=C(O)CC[CH]CCO + [H]	4.251
C-H	O=C(O)CCC[CH]CO + [H]	4.216
C-H	O=C(O)CCCC[CH]O + [H]	4.044
O-H	[O]CCCCCC(=O)O + [H]	4.551

O=C(O)CCCCS:

bond	radicals formed	enthalpy of homolysis (eV)
C-O	O=[C]CCCCS + [OH]	4.753
C-C	O=[C]O + [CH2]CCCS	4.043
C-C	[CH2]C(=O)O + [CH2]CCS	3.733
C-C	[CH2]CC(=O)O + [CH2]CS	3.843
C-C	[CH2]CCC(=O)O + [CH2]S	3.619
C-S	[CH2]CCCC(=O)O + [SH]	3.242
O-H	[O]C(=O)CCCCS + [H]	4.757
C-H	O=C(O)[CH]CCCS + [H]	4.081
C-H	O=C(O)C[CH]CCS + [H]	4.302
C-H	O=C(O)CC[CH]CS + [H]	4.239
C-H	O=C(O)CCC[CH]S + [H]	4.090
S-H	O=C(O)CCCC[S] + [H]	3.760

O=CCCCCC(=O)OO:

bond	radicals formed	enthalpy of homolysis (eV)
C-C	[CH]=O + [CH2]CCCC(=O)OO	3.621
C-C	[CH2]C=O + [CH2]CCC(=O)OO	3.601
C-C	[CH2]CC=O + [CH2]CC(=O)OO	3.887
C-C	[CH2]CCC=O + [CH2]C(=O)OO	3.740
C-O	O=[C]CCCCC=O + [O]O	3.588
O-O	[O]C(=O)CCCCC=O + [OH]	1.974
C-H	O=[C]CCCCC(=O)OO + [H]	3.880
C-H	O=C[CH]CCCC(=O)OO + [H]	3.962
C-H	O=CC[CH]CCC(=O)OO + [H]	4.304
C-H	O=CCC[CH]CC(=O)OO + [H]	4.340
C-H	O=CCCC[CH]C(=O)OO + [H]	4.075
O-H	[O]OC(=O)CCCCC=O + [H]	4.192

O=CCCCCC1CC1:

bond	radicals formed	enthalpy of homolysis (eV)
C-C	[CH]=O + [CH2]CCCC1CC1	3.633
C-C	[CH2]C=O + [CH2]CCC1CC1	3.584
C-C	[CH2]CC=O + [CH2]CC1CC1	3.857
C-C	[CH2]CCC=O + [CH2]C1CC1	3.743
C-C	[CH2]CCCC=O + [CH]1CC1	4.268
C-H	O=[C]CCCCC1CC1 + [H]	3.865
C-H	O=C[CH]CCCC1CC1 + [H]	3.942
C-H	O=CC[CH]CCC1CC1 + [H]	4.311
C-H	O=CCC[CH]CC1CC1 + [H]	4.292
C-H	O=CCCC[CH]C1CC1 + [H]	4.201
C-H	O=CCCCC[C]1CC1 + [H]	4.597
C-H	O=CCCCCC1[CH]C1 + [H]	4.716